**Enthalpies of homolysis of COCCOC(=O)O, computed (isolated molecules, 298.15 K, ±0.5 kcal/mol)**

bond	radicals formed	enthalpy of homolysis (kcal/mol)
C-O	methyl radical ([CH3]) + [O]CCOC(=O)O	84.2
C-O	methoxy radical (C[O]) + [CH2]COC(=O)O	85.7
C-C	[CH2]OC + [CH2]OC(=O)O	86.4
C-O	[CH2]COC + [O]C(=O)O	89.9
C-O	COCC[O] + O=[C]O	101.4
C-O	COCCO[C]=O + hydroxyl radical ([OH])	111.4
C-H	[CH2]OCCOC(=O)O + hydrogen atom ([H])	96.6
C-H	CO[CH]COC(=O)O + hydrogen atom ([H])	94.5
C-H	COC[CH]OC(=O)O + hydrogen atom ([H])	99.2
O-H	COCCOC([O])=O + hydrogen atom ([H])	110.2